## Computed reaction thermochemistry (gas phase, 298.15 K, machine-learned potential, ±0.9 kcal/mol)

| reaction | type | heat of reaction (kcal/mol) |
| --- | --- | --- |
| Nc1cccc(C=CCc2ccccc2)c1 + ClCl (chlorine) ⇌ Nc1cccc(C=CCc2ccc(Cl)cc2)c1 + Cl (hydrogen chloride) | chlorination of the aromatic ring | -29.5 |
| Nc1cccc(C=CCc2ccccc2)c1 + O (water) ⇌ Nc1cccc(C(O)CCc2ccccc2)c1 | addition of water to the C=C bond | -8.6 |
| Nc1cccc(C=CCc2ccccc2)c1 + Br (hydrogen bromide) ⇌ Nc1cccc(CC(Br)Cc2ccccc2)c1 | addition of hydrogen bromide to the C=C bond | -16.2 |
| Nc1cccc(C=CCc2ccccc2)c1 + O[N+](=O)[O-] (nitric acid) ⇌ Nc1ccc([N+](=O)[O-])c(C=CCc2ccccc2)c1 + O (water) | nitration of the aromatic ring with nitric acid | -29.4 |
| Nc1cccc(C=CCc2ccccc2)c1 + C (methane) ⇌ C=Cc1cccc(N)c1 + CCc1ccccc1 (ethylbenzene) | exchange of groups with methane | 5.3 |
| Nc1cccc(C=CCc2ccccc2)c1 + C (methane) ⇌ CC=Cc1cccc(N)c1 + Cc1ccccc1 (toluene) | exchange of groups with methane | 2.7 |
| Nc1cccc(C=CCc2ccccc2)c1 + ClCl (chlorine) ⇌ Nc1ccc(Cl)c(C=CCc2ccccc2)c1 + Cl (hydrogen chloride) | chlorination of the aromatic ring | -28.8 |
| Nc1cccc(C=CCc2ccccc2)c1 + Br (hydrogen bromide) ⇌ Nc1cccc(C(Br)CCc2ccccc2)c1 | addition of hydrogen bromide to the C=C bond | -16.1 |